Computed positions (Å) and forces (meV/Å, ±9), a distorted molecule. Atoms in the order of the SMILES, hydrogens last

C=CC/C=C/CCc1ccccc1

Energy above the relaxed shape: 10217 meV

{"atoms": ["C", "C", "C", "C", "C", "C", "C", "C", "C", "C", "C", "C", "C", "H", "H", "H", "H", "H", "H", "H", "H", "H", "H", "H", "H", "H", "H", "H", "H"],
 "positions": [[-2.038, -0.27, 1.518], [-2.77, 0.819, 1.197], [-2.312, 1.56, 0.043], [-1.449, 1.214, -0.983], [-0.173, 1.756, -1.112], [0.626, 1.199, -2.08], [1.79, 0.658, -1.263], [1.543, -0.406, -0.235], [1.288, -1.705, -0.715], [0.861, -2.66, -0.149], [1.008, -2.709, 1.357], [1.367, -1.423, 1.795], [1.755, -0.317, 0.941], [-1.486, -0.598, 0.655], [-2.404, -0.867, 2.275], [-3.694, 1.157, 1.893], [-3.252, 2.099, -0.485], [-2.191, 2.608, 0.603], [-1.79, 0.599, -1.391], [0.052, 2.514, -0.519], [0.239, 0.194, -2.522], [0.94, 2.095, -2.645], [2.425, 1.506, -0.73], [2.797, 0.17, -1.933], [1.03, -1.884, -1.875], [0.597, -3.688, -0.314], [0.808, -3.577, 2.066], [1.477, -1.234, 2.939], [2.206, 0.488, 1.358]],
 "forces": [[-1612.0, 1457.0, -1824.0], [-1039.0, -1761.0, 2183.0], [-5954.0, 8274.0, 2468.0], [12541.0, 15992.0, 10625.0], [-8393.0, -3932.0, -79.0], [3476.0, -2373.0, -1772.0], [6604.0, 387.0, -466.0], [-1027.0, -725.0, -12613.0], [493.0, 8270.0, -11868.0], [-2912.0, -12512.0, 11630.0], [-130.0, 3159.0, -276.0], [927.0, -1304.0, 3499.0], [135.0, -1868.0, 11621.0], [968.0, -627.0, 584.0], [32.0, -1475.0, 1536.0], [2421.0, -411.0, -1910.0], [1026.0, -1694.0, 663.0], [1200.0, -1473.0, -1193.0], [-7731.0, -16646.0, -12103.0], [1444.0, 3182.0, 2447.0], [45.0, 2483.0, -202.0], [414.0, -1273.0, -1162.0], [-1641.0, -1235.0, -875.0], [-3080.0, 1306.0, 1208.0], [1245.0, 1209.0, 1904.0], [-234.0, 46.0, -2153.0], [117.0, 1371.0, -1330.0], [-115.0, -390.0, -2098.0], [783.0, 2562.0, 1557.0]]}

Bond to hydrogen, length, relaxed length, force on H away from its neighbour:
C1–H14 1.076 1.082 219
C1–H15 1.031 1.079 1970
C2–H16 1.205 1.085 -3074
C3–H17 1.205 1.095 -1848
C3–H18 1.194 1.093 -1730
C4–H19 0.813 1.086 21908
C5–H20 0.988 1.088 4237
C6–H21 1.164 1.091 -2082
C6–H22 1.105 1.092 -320
C7–H23 1.186 1.092 -2155
C7–H24 1.304 1.092 -3487
C9–H25 1.202 1.084 -2285
C10–H26 1.074 1.082 344
C11–H27 1.138 1.080 -1894
C12–H28 1.165 1.081 -2135
C13–H29 1.013 1.083 3027